Calculated bond dissociation enthalpies of CS(=O)(=O)c1c[nH]c([N+](=O)[O-])n1 (isolated molecules, 298.15 K, machine-learned potential, ±2 kJ/mol):

bond	radicals formed	bond dissociation enthalpy (kJ/mol)
C-H	CS(=O)(=O)c1[c][nH]c([N+](=O)[O-])n1 + hydrogen atom, [H]	517
C-H	[CH2]S(=O)(=O)c1c[nH]c([N+](=O)[O-])n1 + hydrogen atom, [H]	439
N-H	CS(=O)(=O)C1=C[N]C([N+](=O)[O-])=N1 + hydrogen atom, [H]	433
C-S	C[S](=O)=O + O=[N+]([O-])c1n[c]c[nH]1	357
C-S	methyl radical, [CH3] + O=[N+]([O-])c1nc([S](=O)=O)c[nH]1	312
C-N	CS(=O)(=O)c1c[nH][c]n1 + O=[N+][O-]	301